**Conformers, computed (isolated molecules, atoms numbered as in the SMILES, hydrogens last, ±0.1 kcal/mol)**

CO[P@@](=O)(O)OCC(F)F

conformer: shape | ΔE (kcal/mol)
1: C1-O2-P3-O4 53°; O2-P3-O5-H14 -105°; O2-P3-O6-C7 167°; P3-O6-C7-C8 -84°; O6-C7-C8-F9 -62° | 0.00
2: C1-O2-P3-O4 178°; O2-P3-O5-H14 -106°; O2-P3-O6-C7 173°; P3-O6-C7-C8 -87°; O6-C7-C8-F9 -65° | 0.94
3: C1-O2-P3-O4 -44°; O2-P3-O5-H14 -153°; O2-P3-O6-C7 80°; P3-O6-C7-C8 173°; O6-C7-C8-F9 -69° | 1.00
4: C1-O2-P3-O4 49°; O2-P3-O5-H14 -106°; O2-P3-O6-C7 172°; P3-O6-C7-C8 -169°; O6-C7-C8-F9 -67° | 1.07
5: C1-O2-P3-O4 47°; O2-P3-O5-H14 -96°; O2-P3-O6-C7 -52°; P3-O6-C7-C8 143°; O6-C7-C8-F9 174° | 1.46

CP(C)[C@@H]1COC(=O)C1

1: C1-P2-C4-C5 -72° | 0.00
2: C1-P2-C4-C5 174° | 0.94
3: C1-P2-C4-C5 43° | 0.99
4: C1-P2-C4-C5 -74° | 1.29
5: C1-P2-C4-C5 -49° | 1.50

CCO[C@@H]1CCNN1

1: C1-C2-O3-C4 -178°; C2-O3-C4-C5 -175° | 0.00
2: C1-C2-O3-C4 -69°; C2-O3-C4-C5 -149° | 3.04
3: C1-C2-O3-C4 178°; C2-O3-C4-C5 -82° | 3.27
4: C1-C2-O3-C4 -85°; C2-O3-C4-C5 -81° | 4.54
5: C1-C2-O3-C4 71°; C2-O3-C4-C5 -102° | 4.99

NCC[C@@H](O)[C@H](O)CCO

1: H11-N1-C2-C3 170°; N1-C2-C3-C4 -66°; C2-C3-C4-O5 62°; C3-C4-O5-H18 -34°; C3-C4-C6-O7 -69°; hydrogen bond O5-H···N1 1.89 Å; hydrogen bond O7-H···O5 2.10 Å; hydrogen bond O10-H···O7 1.98 Å | 0.00
2: H11-N1-C2-C3 -162°; N1-C2-C3-C4 63°; C2-C3-C4-O5 -63°; C3-C4-O5-H18 36°; C3-C4-C6-O7 -78°; hydrogen bond O5-H···N1 1.85 Å; hydrogen bond O7-H···O10 2.04 Å; hydrogen bond O10-H···O5 1.88 Å | 0.88
3: H11-N1-C2-C3 -170°; N1-C2-C3-C4 60°; C2-C3-C4-O5 -66°; C3-C4-O5-H18 43°; C3-C4-C6-O7 -178°; hydrogen bond O5-H···N1 1.94 Å; hydrogen bond O7-H···O5 2.13 Å | 1.62
4: H11-N1-C2-C3 -69°; N1-C2-C3-C4 -67°; C2-C3-C4-O5 63°; C3-C4-O5-H18 -35°; C3-C4-C6-O7 -50°; hydrogen bond O5-H···N1 1.93 Å; hydrogen bond O7-H···O10 1.97 Å | 3.43
5: H11-N1-C2-C3 75°; N1-C2-C3-C4 60°; C2-C3-C4-O5 -68°; C3-C4-O5-H18 44°; C3-C4-C6-O7 -177°; hydrogen bond O5-H···N1 1.95 Å; hydrogen bond O7-H···O5 2.10 Å | 4.13

C=CCC[SiH2]CN

1: C1-C2-C3-C4 -123°; C2-C3-C4-Si5 61°; C3-C4-Si5-C6 46°; C4-Si5-C6-N7 56°; Si5-C6-N7-H19 63° | 0.00
2: C1-C2-C3-C4 118°; C2-C3-C4-Si5 -179°; C3-C4-Si5-C6 -58°; C4-Si5-C6-N7 -58°; Si5-C6-N7-H19 -63° | 0.04
3: C1-C2-C3-C4 0°; C2-C3-C4-Si5 179°; C3-C4-Si5-C6 63°; C4-Si5-C6-N7 -70°; Si5-C6-N7-H19 -61° | 0.29
4: C1-C2-C3-C4 119°; C2-C3-C4-Si5 179°; C3-C4-Si5-C6 -176°; C4-Si5-C6-N7 65°; Si5-C6-N7-H19 -178° | 0.33
5: C1-C2-C3-C4 -1°; C2-C3-C4-Si5 180°; C3-C4-Si5-C6 180°; C4-Si5-C6-N7 63°; Si5-C6-N7-H19 -178° | 0.36

CS/C=C/C=C/CC(C)=O

1: C1-S2-C3-C4 154°; C3-C4-C5-C6 -180°; C5-C6-C7-C8 -113°; C6-C7-C8-C9 82° | 0.00
2: C1-S2-C3-C4 -177°; C3-C4-C5-C6 -180°; C5-C6-C7-C8 115°; C6-C7-C8-C9 -82° | 0.18
3: C1-S2-C3-C4 149°; C3-C4-C5-C6 -179°; C5-C6-C7-C8 131°; C6-C7-C8-C9 -163° | 0.20
4: C1-S2-C3-C4 -157°; C3-C4-C5-C6 179°; C5-C6-C7-C8 108°; C6-C7-C8-C9 48° | 0.47
5: C1-S2-C3-C4 -177°; C3-C4-C5-C6 179°; C5-C6-C7-C8 -106°; C6-C7-C8-C9 -67° | 0.75